Computed bond lengths and angles (gas phase, atoms numbered as in the SMILES, hydrogens last)

C=C[C@](c1cnsn1)([C@H](N)[N+](=O)[O-])[C@](Br)(NC(C)=O)[N+](=O)[O-]:

bond: length (Å)
- C1=C2: 1.331
- C2-C3: 1.518
- C3-C4: 1.521
- C4:C5: 1.424
- C5:N6: 1.318
- N6:S7: 1.623
- S7:N8: 1.625
- C3-C9: 1.557
- C9-N10: 1.428
- C9-N11: 1.537
- N11=O12: 1.219
- N11-O13: 1.220
- C3-C14: 1.586
- C14-Br15: 1.954
- C14-N16: 1.394
- N16-C17: 1.379
- C17-C18: 1.503
- C17=O19: 1.211
- C14-N20: 1.574
- N20=O21: 1.203
- N20-O22: 1.223
- N8:C4: 1.323

angle: value (degrees)
- C1-C2-C3: 126.4
- C2-C3-C4: 109.6
- C2-C3-C9: 110.8
- C2-C3-C14: 106.9
- C4-C3-C9: 110.5
- C4-C3-C14: 108.2
- C9-C3-C14: 110.6
- C3-C4-C5: 126.1
- C3-C4-N8: 121.2
- C5-C4-N8: 112.8
- C4-C5-N6: 113.9
- C5-N6-S7: 107.0
- N6-S7-N8: 98.9
- S7-N8-C4: 107.4

C=C[C@](c1cnsn1)([C@H](N)[N+](=O)[O-])[C@@](Br)(NC(C)=O)[N+](=O)[O-]:

bond: length (Å)
- C1=C2: 1.330
- C2-C3: 1.517
- C3-C4: 1.516
- C4:C5: 1.428
- C5:N6: 1.320
- N6:S7: 1.624
- S7:N8: 1.624
- C3-C9: 1.578
- C9-N10: 1.416
- C9-N11: 1.538
- N11=O12: 1.216
- N11-O13: 1.222
- C3-C14: 1.579
- C14-Br15: 1.960
- C14-N16: 1.414
- N16-C17: 1.373
- C17-C18: 1.506
- C17=O19: 1.214
- C14-N20: 1.564
- N20=O21: 1.216
- N20-O22: 1.209
- N8:C4: 1.320

angle: value (degrees)
- C1-C2-C3: 126.1
- C2-C3-C4: 111.2
- C2-C3-C9: 109.8
- C2-C3-C14: 112.1
- C4-C3-C9: 109.7
- C4-C3-C14: 108.7
- C9-C3-C14: 105.1
- C3-C4-C5: 126.2
- C3-C4-N8: 121.3
- C5-C4-N8: 112.5
- C4-C5-N6: 113.8
- C5-N6-S7: 107.1
- N6-S7-N8: 98.8
- S7-N8-C4: 107.8

C=C[C@](c1cnsn1)([C@@H](N)[N+](=O)[O-])[C@](Br)(NC(C)=O)[N+](=O)[O-]:

bond: length (Å)
- C1=C2: 1.331
- C2-C3: 1.521
- C3-C4: 1.526
- C4:C5: 1.424
- C5:N6: 1.320
- N6:S7: 1.621
- S7:N8: 1.623
- C3-C9: 1.563
- C9-N10: 1.411
- C9-N11: 1.547
- N11=O12: 1.220
- N11-O13: 1.221
- C3-C14: 1.585
- C14-Br15: 1.944
- C14-N16: 1.397
- N16-C17: 1.386
- C17-C18: 1.504
- C17=O19: 1.207
- C14-N20: 1.583
- N20=O21: 1.217
- N20-O22: 1.211
- N8:C4: 1.325

angle: value (degrees)
- C1-C2-C3: 127.6
- C2-C3-C4: 107.5
- C2-C3-C9: 109.3
- C2-C3-C14: 112.4
- C4-C3-C9: 111.0
- C4-C3-C14: 105.1
- C9-C3-C14: 111.4
- C3-C4-C5: 128.6
- C3-C4-N8: 118.5
- C5-C4-N8: 112.8
- C4-C5-N6: 113.6
- C5-N6-S7: 107.1
- N6-S7-N8: 99.1
- S7-N8-C4: 107.3

C=C[C@H](c1nccc2ccc3ncccc3c12)[C@H]1C[C@@H]2CSC[C@@H]21:

bond: length (Å)
- C1=C2: 1.333
- C2-C3: 1.501
- C3-C4: 1.521
- C4:N5: 1.326
- N5:C6: 1.343
- C6:C7: 1.373
- C7:C8: 1.403
- C8:C9: 1.434
- C9:C10: 1.352
- C10:C11: 1.433
- C11:N12: 1.354
- N12:C13: 1.320
- C13:C14: 1.401
- C14:C15: 1.376
- C15:C16: 1.409
- C16:C17: 1.455
- C3-C18: 1.532
- C18-C19: 1.547
- C19-C20: 1.546
- C20-C21: 1.522
- C21-S22: 1.814
- S22-C23: 1.814
- C23-C24: 1.520
- C17:C4: 1.425
- C24-C18: 1.547
- C17:C8: 1.414
- C24-C20: 1.562
- C16:C11: 1.415

angle: value (degrees)
- C1-C2-C3: 124.6
- C2-C3-C4: 111.7
- C2-C3-C18: 109.5
- C4-C3-C18: 109.0
- C3-C4-N5: 113.3
- C3-C4-C17: 124.3
- N5-C4-C17: 122.2
- C4-N5-C6: 119.6
- N5-C6-C7: 122.6
- C6-C7-C8: 118.8
- C7-C8-C9: 120.5
- C7-C8-C17: 119.1
- C9-C8-C17: 120.4
- C8-C9-C10: 120.9

C=C[C@H](c1nccc2ccc3ncccc3c12)[C@@H]1C[C@H]2CSC[C@H]21:

bond: length (Å)
- C1=C2: 1.332
- C2-C3: 1.505
- C3-C4: 1.516
- C4:N5: 1.327
- N5:C6: 1.343
- C6:C7: 1.371
- C7:C8: 1.403
- C8:C9: 1.434
- C9:C10: 1.351
- C10:C11: 1.432
- C11:N12: 1.354
- N12:C13: 1.319
- C13:C14: 1.400
- C14:C15: 1.376
- C15:C16: 1.410
- C16:C17: 1.458
- C3-C18: 1.530
- C18-C19: 1.549
- C19-C20: 1.547
- C20-C21: 1.522
- C21-S22: 1.814
- S22-C23: 1.815
- C23-C24: 1.520
- C17:C4: 1.429
- C24-C18: 1.547
- C17:C8: 1.415
- C24-C20: 1.561
- C16:C11: 1.417

angle: value (degrees)
- C1-C2-C3: 126.1
- C2-C3-C4: 113.9
- C2-C3-C18: 109.1
- C4-C3-C18: 110.8
- C3-C4-N5: 113.5
- C3-C4-C17: 124.0
- N5-C4-C17: 122.3
- C4-N5-C6: 119.7
- N5-C6-C7: 122.7
- C6-C7-C8: 118.8
- C7-C8-C9: 119.9
- C7-C8-C17: 119.3
- C9-C8-C17: 120.8
- C8-C9-C10: 120.8

C=C[C@H](c1nn[nH]n1)[Si](C)(C)[C@@H](F)/C=C/[C@@H]1[C@@H]2CCCC[C@H]12:

bond: length (Å)
- C1=C2: 1.333
- C2-C3: 1.500
- C3-C4: 1.484
- C4:N5: 1.357
- N5:N6: 1.310
- N6:N7: 1.313
- N7:N8: 1.325
- C3-Si9: 1.911
- Si9-C10: 1.859
- Si9-C11: 1.860
- Si9-C12: 1.906
- C12-F13: 1.425
- C12-C14: 1.487
- C14=C15: 1.338
- C15-C16: 1.471
- C16-C17: 1.516
- C17-C18: 1.511
- C18-C19: 1.533
- C19-C20: 1.548
- C20-C21: 1.534
- C21-C22: 1.514
- N8:C4: 1.328
- C22-C16: 1.519
- C22-C17: 1.504

angle: value (degrees)
- C1-C2-C3: 124.3
- C2-C3-C4: 112.6
- C2-C3-Si9: 108.7
- C4-C3-Si9: 110.3
- C3-C4-N5: 123.8
- C3-C4-N8: 124.1
- N5-C4-N8: 112.0
- C4-N5-N6: 106.4
- N5-N6-N7: 105.6
- N6-N7-N8: 115.1
- N7-N8-C4: 100.9
- C3-Si9-C10: 110.1
- C3-Si9-C11: 108.1
- C3-Si9-C12: 109.2